Calculated bond dissociation enthalpy by substituent (isolated molecules, 298.15 K, from a machine-learned potential, ±0.5 kcal/mol):

| substituent | molecule | product | bond dissociation enthalpy (kcal/mol) |
| --- | --- | --- | --- |
| carboxy | CC(=O)CC(=O)O | C[C]=O + [CH2]C(=O)O | 78.1 |
| dihydroxyboryl | CC(=O)CB(O)O | C[C]=O + [CH2]B(O)O | 84.4 |
| methoxy | COCC(C)=O | [CH2]OC + C[C]=O | 78.9 |
| formyl | CC(=O)CC=O | C[C]=O + [CH2]C=O | 74.7 |
| chloro | CC(=O)CCl | C[C]=O + [CH2]Cl | 79.6 |
| 4-methylphenyl | CC(=O)Cc1ccc(C)cc1 | C[C]=O + [CH2]c1ccc(C)cc1 | 71.1 |
| H | acetone (CC(C)=O) | [CH3] + C[C]=O | 84.2 |
| 2-furyl | 2-(2-oxopropyl)furan (CC(=O)Cc1ccco1) | C[C]=O + [CH2]c1ccco1 | 67.8 |
| cyano | CC(=O)CC#N | C[C]=O + [CH2]C#N | 74.6 |
| ethynyl | (2-oxopropyl)acetylene (C#CCC(C)=O) | C#C[CH2] + C[C]=O | 71.3 |
| chloromethyl | CC(=O)CCCl | C[C]=O + [CH2]CCl | 83.1 |
| dimethylphosphino | CC(=O)CP(C)C | C[C]=O + [CH2]P(C)C | 79.6 |
| amino | CC(=O)CN | C[C]=O + [CH2]N | 77.0 |
| 4-cyanophenyl | CC(=O)Cc1ccc(C#N)cc1 | C[C]=O + [CH2]c1ccc(C#N)cc1 | 70.0 |
| acetamido | CC(=O)CNC(C)=O | C[C]=O + [CH2]NC(C)=O | 78.7 |
| methoxycarbonyl | COC(=O)CC(C)=O | [CH2]C(=O)OC + C[C]=O | 78.0 |
| hydroxy | CC(=O)CO | C[C]=O + [CH2]O | 82.4 |

| substituent | molecule | product | bond dissociation enthalpy (kcal/mol) |
| --- | --- | --- | --- |
| carbamoyl | CS(=O)(=O)COC(=O)C(O)C(N)=O | CS(=O)(=O)COC(=O)[CH]C(N)=O + [OH] | 90.7 |
| hydroxy | CS(=O)(=O)COC(=O)C(O)O | CS(=O)(=O)COC(=O)[CH]O + [OH] | 84.7 |
| benzyl | CS(=O)(=O)COC(=O)C(O)Cc1ccccc1 | CS(=O)(=O)COC(=O)[CH]Cc1ccccc1 + [OH] | 89.9 |
| tert-butyl | CC(C)(C)C(O)C(=O)OCS(C)(=O)=O | CC(C)(C)[CH]C(=O)OCS(C)(=O)=O + [OH] | 90.2 |
| dimethylamino | CN(C)C(O)C(=O)OCS(C)(=O)=O | CN(C)[CH]C(=O)OCS(C)(=O)=O + [OH] | 79.9 |
| mercapto | CS(=O)(=O)COC(=O)C(O)S | CS(=O)(=O)COC(=O)[CH]S + [OH] | 80.5 |
| methyl | CC(O)C(=O)OCS(C)(=O)=O | C[CH]C(=O)OCS(C)(=O)=O + [OH] | 88.4 |
| H | CS(=O)(=O)COC(=O)CO | [CH2]C(=O)OCS(C)(=O)=O + [OH] | 89.7 |
| ethyl | CCC(O)C(=O)OCS(C)(=O)=O | CC[CH]C(=O)OCS(C)(=O)=O + [OH] | 89.7 |
| aminomethyl | CS(=O)(=O)COC(=O)C(O)CN | CS(=O)(=O)COC(=O)[CH]CN + [OH] | 93.5 |
| nitro | CS(=O)(=O)COC(=O)C(O)[N+](=O)[O-] | CS(=O)(=O)COC(=O)[CH][N+](=O)[O-] + [OH] | 96.6 |
| bromo | CS(=O)(=O)COC(=O)C(O)Br | CS(=O)(=O)COC(=O)[CH]Br + [OH] | 90.5 |
| phenyl | CS(=O)(=O)COC(=O)C(O)c1ccccc1 | CS(=O)(=O)COC(=O)[CH]c1ccccc1 + [OH] | 81.5 |
| methoxycarbonyl | COC(=O)C(O)C(=O)OCS(C)(=O)=O | COC(=O)[CH]C(=O)OCS(C)(=O)=O + [OH] | 89.8 |
| chloro | CS(=O)(=O)COC(=O)C(O)Cl | CS(=O)(=O)COC(=O)[CH]Cl + [OH] | 90.2 |
| ethynyl | C#CC(O)C(=O)OCS(C)(=O)=O | C#C[CH]C(=O)OCS(C)(=O)=O + [OH] | 77.9 |
| carboxy | CS(=O)(=O)COC(=O)C(O)C(=O)O | CS(=O)(=O)COC(=O)[CH]C(=O)O + [OH] | 92.3 |
| hydroxymethyl | CS(=O)(=O)COC(=O)C(O)CO | CS(=O)(=O)COC(=O)[CH]CO + [OH] | 94.3 |
| methylsulfonyl | CS(=O)(=O)COC(=O)C(O)S(C)(=O)=O | CS(=O)(=O)[CH]C(=O)OCS(C)(=O)=O + [OH] | 95.3 |
| acetamido | CC(=O)NC(O)C(=O)OCS(C)(=O)=O | CC(=O)N[CH]C(=O)OCS(C)(=O)=O + [OH] | 84.0 |
| acetoxy | CC(=O)OC(O)C(=O)OCS(C)(=O)=O | CC(=O)O[CH]C(=O)OCS(C)(=O)=O + [OH] | 93.5 |
| methylthio | CSC(O)C(=O)OCS(C)(=O)=O | CS[CH]C(=O)OCS(C)(=O)=O + [OH] | 80.5 |
| cyclopropyl | CS(=O)(=O)COC(=O)C(O)C1CC1 | CS(=O)(=O)COC(=O)[CH]C1CC1 + [OH] | 86.1 |
| amino | CS(=O)(=O)COC(=O)C(N)O | CS(=O)(=O)COC(=O)[CH]N + [OH] | 79.1 |
| cyano | CS(=O)(=O)COC(=O)C(O)C#N | CS(=O)(=O)COC(=O)[CH]C#N + [OH] | 83.0 |
| acetyl | CC(=O)C(O)C(=O)OCS(C)(=O)=O | CC(=O)[CH]C(=O)OCS(C)(=O)=O + [OH] | 89.8 |
| trifluoromethyl | CS(=O)(=O)COC(=O)C(O)C(F)(F)F | CS(=O)(=O)COC(=O)[CH]C(F)(F)F + [OH] | 92.8 |
| fluoro | CS(=O)(=O)COC(=O)C(O)F | CS(=O)(=O)COC(=O)[CH]F + [OH] | 96.8 |
| methoxy | COC(O)C(=O)OCS(C)(=O)=O | CO[CH]C(=O)OCS(C)(=O)=O + [OH] | 89.5 |
| isopropyl | CC(C)C(O)C(=O)OCS(C)(=O)=O | CC(C)[CH]C(=O)OCS(C)(=O)=O + [OH] | 89.8 |
| formyl | CS(=O)(=O)COC(=O)C(O)C=O | CS(=O)(=O)COC(=O)[CH]C=O + [OH] | 87.1 |
| vinyl | C=CC(O)C(=O)OCS(C)(=O)=O | C=C[CH]C(=O)OCS(C)(=O)=O + [OH] | 76.9 |